**Bond dissociation enthalpy by substituent, computed (gas phase, 298.15 K, ±2 kJ/mol)**

substituent	molecule	product	bond dissociation enthalpy (kJ/mol)
2-hydroxyethyl	OCCCCC(F)(F)F	OCCC[CH]C(F)(F)F + [H]	427
H	CCC(F)(F)F	C[CH]C(F)(F)F + [H]	426
phenyl	FC(F)(F)CCc1ccccc1	FC(F)(F)[CH]Cc1ccccc1 + [H]	429
methylsulfinyl	CS(=O)CCC(F)(F)F	CS(=O)C[CH]C(F)(F)F + [H]	425
chloro	FC(F)(F)CCCl	FC(F)(F)[CH]CCl + [H]	430